## Calculated conformers (gas phase, atoms numbered as in the SMILES, hydrogens last, from a machine-learned potential, ±0.4 kJ/mol)

### CC(C)(C)[C@]12CCCC[C@H](S(=O)(=O)C3CCNCC3)[C@H]1OCC2

conformer: shape | energy above the lowest (kJ/mol)
1: C1-C2-C5-C6 -168°; C9-C10-S11-O12 -73°; C10-S11-C14-C15 77°; S11 on C14 equatorial | 0.0
2: C1-C2-C5-C6 -173°; C9-C10-S11-O12 25°; C10-S11-C14-C15 -171°; S11 on C14 axial | 14.2
3: C1-C2-C5-C6 179°; C9-C10-S11-O12 -81°; C10-S11-C14-C15 74°; S11 on C14 equatorial | 17.7
4: C1-C2-C5-C6 75°; C9-C10-S11-O12 153°; C10-S11-C14-C15 60°; S11 on C14 axial | 21.2
5: C1-C2-C5-C6 76°; C9-C10-S11-O12 160°; C10-S11-C14-C15 -78°; S11 on C14 equatorial | 21.9

### CC(C)(C)[C@]12CCCC[C@H](S(=O)(=O)C3CCNCC3)[C@@H]1OCC2

1: C1-C2-C5-C6 68°; C9-C10-S11-O12 50°; C10-S11-C14-C15 -50°; S11 on C14 equatorial | 0.0
2: C1-C2-C5-C6 -177°; C9-C10-S11-O12 54°; C10-S11-C14-C15 -52°; S11 on C14 equatorial | 8.0
3: C1-C2-C5-C6 -49°; C9-C10-S11-O12 43°; C10-S11-C14-C15 -114°; S11 on C14 equatorial | 8.2
4: C1-C2-C5-C6 -53°; C9-C10-S11-O12 -123°; C10-S11-C14-C15 -66°; S11 on C14 equatorial | 14.7
5: C1-C2-C5-C6 -176°; C9-C10-S11-O12 -81°; C10-S11-C14-C15 -34°; S11 on C14 equatorial | 19.1